Computed enthalpies of homolysis of CN(C)CC(N)CO (gas phase, 298.15 K, ±0.5 kcal/mol):

bond: radicals formed | enthalpy of homolysis (kcal/mol)
C-N: methyl radical, [CH3] + C[N]CC(N)CO | 77.9
C-N: C[N]C + [CH2]C(N)CO | 80.9
C-C: [CH2]N(C)C + N[CH]CO | 77.4
C-N: CN(C)C[CH]CO + amino radical, [NH2] | 87.4
C-C: CN(C)C[CH]N + [CH2]O | 81.2
C-O: [CH2]C(N)CN(C)C + hydroxyl radical, [OH] | 97.1
C-H: [CH2]N(C)CC(N)CO + hydrogen atom, [H] | 95.3
C-H: CN(C)[CH]C(N)CO + hydrogen atom, [H] | 93.7
C-H: CN(C)C[C](N)CO + hydrogen atom, [H] | 91.5
N-H: CN(C)CC([NH])CO + hydrogen atom, [H] | 101.3
C-H: CN(C)CC(N)[CH]O + hydrogen atom, [H] | 94.0
O-H: CN(C)CC(N)C[O] + hydrogen atom, [H] | 107.2